**Heats of reaction (calculated, gas phase, 298.15 K, ±2 kJ/mol)**

reaction	reaction enthalpy (kJ/mol)	Gibbs energy of reaction (kJ/mol)	log10 K
BrC=CC=CC1CO1 + hydrogen chloride, Cl ⇌ ClC(C=CC1CO1)CBr	-48	-3	0.5